Enthalpies of homolysis of CSc1nc(O)cs1 (computed, isolated molecules, 298.15 K, ±0.5 kcal/mol):

bond: radicals formed, enthalpy of homolysis (kcal/mol)
C-S: methyl radical ([CH3]) + Oc1csc([S])n1, 64.2
C-S: C[S] + Oc1cs[c]n1, 87.7
C-O: CSc1n[c]cs1 + hydroxyl radical ([OH]), 114.9
C-H: [CH2]Sc1nc(O)cs1 + hydrogen atom ([H]), 95.3
O-H: CSc1nc([O])cs1 + hydrogen atom ([H]), 80.9
C-H: CSc1nc(O)[c]s1 + hydrogen atom ([H]), 116.6